Calculated electron affinities of radicals (gas phase, 298.15 K, ±0.5 kcal/mol):

radical,anion,electron affinity (kcal/mol)
C=CC1CC1[CH]C(=O)O,C=CC1CC1[CH-]C(=O)O,39.7
CCC(=O)N(C)[CH]S(C)(=O)=O,CCC(=O)N(C)[CH-]S(C)(=O)=O,54.3
[CH2]C(=O)Nc1nsc(OC(F)(F)F)c1C(CCC)CC(C)=O,[CH2-]C(=O)Nc1nsc(OC(F)(F)F)c1C(CCC)CC(C)=O,54.7
[CH2]S(=O)(=O)CN(C)C(=O)CC,[CH2-]S(=O)(=O)CN(C)C(=O)CC,59.1
[CH2]C(=O)CC(CCC)c1c(NC(C)=O)nsc1OC(F)(F)F,[CH2-]C(=O)CC(CCC)c1c(NC(C)=O)nsc1OC(F)(F)F,65.1
C=CC1=CC=N[N]1,C=Cc1ccn[n-]1,65.4
CCCC([CH]C(C)=O)c1c(NC(C)=O)nsc1OC(F)(F)F,CCCC([CH-]C(C)=O)c1c(NC(C)=O)nsc1OC(F)(F)F,65.7
CCCC(CC(C)=O)c1c([N]C(C)=O)nsc1OC(F)(F)F,CCCC(CC(C)=O)c1c([N-]C(C)=O)nsc1OC(F)(F)F,78.8
C=CC1CC1CC([O])=O,C=CC1CC1CC(=O)[O-],79.2